Heats of reaction (computed, gas phase, 298.15 K, ±2 to 4 kJ/mol)

{"reaction": "C#CCCSSC + chlorine, ClCl ⇌ C#CCC(Cl)SSC + hydrogen chloride, Cl", "type": "chlorination of a saturated carbon", "delta_h_kj_per_mol": -117.4}
{"reaction": "C#CCCSSC + methane, C ⇌ propyne, C#CC + CCSSC", "type": "exchange of groups with methane", "delta_h_kj_per_mol": 8.3}
{"reaction": "O=C(Nc1cccc2ocnc12)NC1CCNCN1 + chlorine, ClCl ⇌ O=C(Nc1cccc2ocnc12)NC1CC(Cl)NCN1 + hydrogen chloride, Cl", "type": "chlorination of a saturated carbon", "delta_h_kj_per_mol": -135.9}
{"reaction": "O=C(Nc1cccc2ocnc12)NC1CCNCN1 + chlorine, ClCl ⇌ O=C(Nc1cc(Cl)cc2ocnc12)NC1CCNCN1 + hydrogen chloride, Cl", "type": "chlorination of the aromatic ring", "delta_h_kj_per_mol": -115.6}
{"reaction": "C#CCc1ccc(C)cc1 + chlorine, ClCl ⇌ C#CCc1ccc(C)c(Cl)c1 + hydrogen chloride, Cl", "type": "chlorination of the aromatic ring", "delta_h_kj_per_mol": -126.7}
{"reaction": "C#CCc1ccc(C)cc1 + nitric acid, O[N+](=O)[O-] ⇌ C#CCc1ccc(C)c([N+](=O)[O-])c1 + water, O", "type": "nitration of the aromatic ring with nitric acid", "delta_h_kj_per_mol": -120.2}
{"reaction": "Cc1cccc2cc([N+](=O)[O-])[nH]c12 + chlorine, ClCl ⇌ Cc1ccc(Cl)c2cc([N+](=O)[O-])[nH]c12 + hydrogen chloride, Cl", "type": "chlorination of the aromatic ring", "delta_h_kj_per_mol": -122.6}
{"reaction": "Cc1cccc2cc([N+](=O)[O-])[nH]c12 + chlorine, ClCl ⇌ O=[N+]([O-])c1cc2cccc(CCl)c2[nH]1 + hydrogen chloride, Cl", "type": "chlorination of a saturated carbon", "delta_h_kj_per_mol": -113.7}
{"reaction": "Oc1cc2ccc(C(F)(F)F)cc2o1 + nitric acid, O[N+](=O)[O-] ⇌ O=[N+]([O-])c1c(C(F)(F)F)ccc2cc(O)oc12 + water, O", "type": "nitration of the aromatic ring with nitric acid", "delta_h_kj_per_mol": -78.8}
{"reaction": "Oc1cc2ccc(C(F)(F)F)cc2o1 + chlorine, ClCl ⇌ Oc1oc2cc(C(F)(F)F)ccc2c1Cl + hydrogen chloride, Cl", "type": "chlorination of the aromatic ring", "delta_h_kj_per_mol": -107.3}
{"reaction": "C#CC1CCCC1C(N)=O + chlorine, ClCl ⇌ C#CC1CCC(Cl)C1C(N)=O + hydrogen chloride, Cl", "type": "chlorination of a saturated carbon", "delta_h_kj_per_mol": -125.7}
{"reaction": "C#CC1CCCC1C(N)=O + hydrogen, [H][H] ⇌ C=CC1CCCC1C(N)=O", "type": "hydrogenation of the C#C bond to C=C", "delta_h_kj_per_mol": -168.9}
{"reaction": "CC(=O)OCC(=O)C=CCS(C)(=O)=O + methane, C ⇌ CC(=O)OCC=O + CC=CCS(C)(=O)=O", "type": "exchange of groups with methane", "delta_h_kj_per_mol": 42.5}
{"reaction": "CC(=O)OCC(=O)C=CCS(C)(=O)=O + hydroxylamine, NO ⇌ CC(=O)OCC(C=CCS(C)(=O)=O)=NO + water, O", "type": "oxime formation", "delta_h_kj_per_mol": -42.3}
{"reaction": "COCOc1cccc(OC)c1 + chlorine, ClCl ⇌ COCOc1cccc(OCCl)c1 + hydrogen chloride, Cl", "type": "chlorination of a saturated carbon", "delta_h_kj_per_mol": -126.2}
{"reaction": "COCOc1cccc(OC)c1 + nitric acid, O[N+](=O)[O-] ⇌ COCOc1ccc([N+](=O)[O-])c(OC)c1 + water, O", "type": "nitration of the aromatic ring with nitric acid", "delta_h_kj_per_mol": -107.9}
{"reaction": "COc1cc2ccc(-c3ccccc3)cc2o1 + chlorine, ClCl ⇌ COc1cc2ccc(-c3cccc(Cl)c3)cc2o1 + hydrogen chloride, Cl", "type": "chlorination of the aromatic ring", "delta_h_kj_per_mol": -124.0}
{"reaction": "COc1cc2ccc(-c3ccccc3)cc2o1 + chlorine, ClCl ⇌ COc1cc2cc(Cl)c(-c3ccccc3)cc2o1 + hydrogen chloride, Cl", "type": "chlorination of the aromatic ring", "delta_h_kj_per_mol": -113.5}
{"reaction": "Cc1cccc(CCCl)c1 + methane, C ⇌ chloroethane, CCCl + Cc1cccc(C)c1", "type": "exchange of groups with methane", "delta_h_kj_per_mol": 12.0}
{"reaction": "Cc1cccc(CCCl)c1 ⇌ C=Cc1cccc(C)c1 + hydrogen chloride, Cl", "type": "loss of hydrogen chloride", "delta_h_kj_per_mol": 54.5}
{"reaction": "O=C(O)CNC(=O)CCO ⇌ C=CC(=O)NCC(=O)O + water, O", "type": "loss of water", "delta_h_kj_per_mol": 45.4}
{"reaction": "O=C(O)CNC(=O)CCO + methylamine, CN ⇌ CNC(=O)CNC(=O)CCO + water, O", "type": "condensation of the acid with methylamine", "delta_h_kj_per_mol": -32.7}